Calculated electron affinities of radicals (gas phase, 298.15 K, ±0.02 eV)

| radical | anion | electron affinity (eV) |
| --- | --- | --- |
| C=CC=CC(=O)[CH]N | C=CC=CC(=O)[CH-]N | 1.440 |
| C=CC=CC(=O)C[NH] | C=CC=CC(=O)C[NH-] | 1.606 |
| O=C1C[C]1Oc1ccccc1 | O=C1C[C-]1Oc1ccccc1 | 2.001 |
| [CH2]C(=O)Nc1cc(F)cc(C=O)c1 | [CH2-]C(=O)Nc1cc(F)cc(C=O)c1 | 2.347 |
| O=C([CH]c1ccc(Cl)cc1)OO | O=C([CH-]c1ccc(Cl)cc1)OO | 2.597 |
| [O]OC(=O)Cc1ccc(Cl)cc1 | O=C(Cc1ccc(Cl)cc1)O[O-] | 2.821 |
| CC(=O)[N]c1cc(F)cc(C=O)c1 | CC(=O)[N-]c1cc(F)cc(C=O)c1 | 3.260 |